# Reaction enthalpies from bond strengths, computed (gas phase, 298.15 K, bond dissociation enthalpies in kcal/mol, from a machine-learned potential, ±0.5 kcal/mol)

C=CC(N)C(=O)NCC=O + S -> NC(S)C(=O)NCC=O + C=C; broken C-C in C=CC(N)C(=O)NCC=O 87.3, S-H in S 90.9; formed C-S in NC(S)C(=O)NCC=O 62.0, C-H in C=C 110.5; ΔH 178.2 - 172.5 = 5.7 kcal/mol

C=CC(N)C(=O)NCCc1ccccc1 + N -> NC(N)C(=O)NCCc1ccccc1 + C=C; broken C-C in C=CC(N)C(=O)NCCc1ccccc1 84.5, N-H in N 107.2; formed C-N in NC(N)C(=O)NCCc1ccccc1 74.5, C-H in C=C 110.5; ΔH 191.7 - 185.0 = 6.7 kcal/mol

C=CC(N)C(=O)NCSC + [H][H] -> C=C + CSCNC(=O)CN; broken C-C in C=CC(N)C(=O)NCSC 83.8, H-H in [H][H] 104.1; formed C-H in C=C 110.5, C-H in CSCNC(=O)CN 82.7; ΔH 187.9 - 193.2 = -5.3 kcal/mol